# Conformers of COC(=O)[C@H]1CC[C@H](C(F)F)CC1, calculated (gas phase, atoms numbered as in the SMILES, hydrogens last, machine-learned potential, ±0.004 eV)

conformer: shape, ΔE (eV)
- 1: C1-O2-C3-O4 -1°; O2-C3-C5-C6 164°; C7-C8-C9-F10 178°; C3 on C5 equatorial; C9 on C8 equatorial, 0.000
- 2: C1-O2-C3-O4 0°; O2-C3-C5-C6 -63°; C7-C8-C9-F10 -65°; C3 on C5 equatorial; C9 on C8 equatorial, 0.039
- 3: C1-O2-C3-O4 -1°; O2-C3-C5-C6 14°; C7-C8-C9-F10 -65°; C3 on C5 equatorial; C9 on C8 equatorial, 0.052
- 4: C1-O2-C3-O4 -1°; O2-C3-C5-C6 161°; C7-C8-C9-F10 -179°, 0.232
- 5: C1-O2-C3-O4 0°; O2-C3-C5-C6 -75°; C7-C8-C9-F10 173°, 0.284